Conformers (computed, isolated molecules, atoms numbered as in the SMILES, hydrogens last, ±0.004 eV)

NC(=O)n1c(C=O)ccc1SCc1nc(Br)c[nH]1:

{"conformer": "1", "shape": "H19-N1-C2-O3 -162°; N1-C2-N4-C5 -47°; N4-C5-C6-O7 7°; C9-C10-S11-C12 -49°; C10-S11-C12-C13 -58°; hydrogen bond N1-H···O7 1.75 Å; hydrogen bond N18-H···O3 1.89 Å", "delta_e_ev": 0.000}
{"conformer": "2", "shape": "H19-N1-C2-O3 -9°; N1-C2-N4-C5 -25°; N4-C5-C6-O7 6°; C9-C10-S11-C12 -108°; C10-S11-C12-C13 -144°; hydrogen bond N1-H···O7 1.70 Å; hydrogen bond N18-H···O3 1.98 Å", "delta_e_ev": 0.002}

C=CN1CC[C@H](F)C1:

{"conformer": "1", "shape": "C1-C2-N3-C4 157°", "delta_e_ev": 0.000}
{"conformer": "2", "shape": "C1-C2-N3-C4 -144°", "delta_e_ev": 0.048}

Cc1ccc(O[C@H](O)S(=O)(=O)N[C@]23CCCC[C@@H]2CCC3)nn1:

{"conformer": "1", "shape": "C4-C5-O6-C7 -173°; C5-O6-C7-O8 -149°; O6-C7-O8-H30 -73°; O6-C7-S9-O10 -47°; C7-S9-N12-C13 86°; N12 on C13 axial; C21 on C13 equatorial; C19 on C18 equatorial; hydrogen bond O8-H···O11 2.16 Å", "delta_e_ev": 0.000}
{"conformer": "2", "shape": "C4-C5-O6-C7 -173°; C5-O6-C7-O8 -150°; O6-C7-O8-H30 -72°; O6-C7-S9-O10 -48°; C7-S9-N12-C13 58°; N12 on C13 axial; C21 on C13 equatorial; C19 on C18 equatorial; hydrogen bond O8-H···O11 2.21 Å", "delta_e_ev": 0.043}
{"conformer": "3", "shape": "C4-C5-O6-C7 180°; C5-O6-C7-O8 -103°; O6-C7-O8-H30 -64°; O6-C7-S9-O10 74°; C7-S9-N12-C13 58°; N12 on C13 axial; C21 on C13 equatorial; C19 on C18 equatorial", "delta_e_ev": 0.098}
{"conformer": "4", "shape": "C4-C5-O6-C7 20°; C5-O6-C7-O8 -80°; O6-C7-O8-H30 -71°; O6-C7-S9-O10 -158°; C7-S9-N12-C13 -94°; N12 on C13 axial; C21 on C13 equatorial; C19 on C18 equatorial; hydrogen bond O8-H···O11 2.26 Å", "delta_e_ev": 0.122}
{"conformer": "5", "shape": "C4-C5-O6-C7 -177°; C5-O6-C7-O8 -71°; O6-C7-O8-H30 79°; O6-C7-S9-O10 -167°; C7-S9-N12-C13 -68°; N12 on C13 axial; C21 on C13 equatorial; C19 on C18 equatorial; hydrogen bond O8-H···N22 2.23 Å", "delta_e_ev": 0.149}

Cc1ccc(O[C@H](O)S(=O)(=O)N[C@@]23CCCC[C@H]2CCC3)nn1:

{"conformer": "1", "shape": "C4-C5-O6-C7 171°; C5-O6-C7-O8 -154°; O6-C7-O8-H30 -82°; O6-C7-S9-O10 -149°; C7-S9-N12-C13 139°; N12 on C13 axial; C21 on C13 equatorial; C19 on C18 equatorial; hydrogen bond O8-H···O11 2.12 Å", "delta_e_ev": 0.000}
{"conformer": "2", "shape": "C4-C5-O6-C7 178°; C5-O6-C7-O8 -169°; O6-C7-O8-H30 -118°; O6-C7-S9-O10 130°; C7-S9-N12-C13 -159°; N12 on C13 axial; C21 on C13 equatorial; C19 on C18 equatorial; hydrogen bond O8-H···O10 2.00 Å; hydrogen bond N12-H···N22 2.19 Å", "delta_e_ev": 0.035}
{"conformer": "3", "shape": "C4-C5-O6-C7 -172°; C5-O6-C7-O8 -153°; O6-C7-O8-H30 -76°; O6-C7-S9-O10 92°; C7-S9-N12-C13 -108°; N12 on C13 axial; C21 on C13 equatorial; C19 on C18 equatorial; hydrogen bond O8-H···O10 2.15 Å", "delta_e_ev": 0.081}
{"conformer": "4", "shape": "C4-C5-O6-C7 167°; C5-O6-C7-O8 -91°; O6-C7-O8-H30 -67°; O6-C7-S9-O10 65°; C7-S9-N12-C13 -68°; N12 on C13 axial; C21 on C13 equatorial; C19 on C18 equatorial", "delta_e_ev": 0.097}
{"conformer": "5", "shape": "C4-C5-O6-C7 165°; C5-O6-C7-O8 -89°; O6-C7-O8-H30 -68°; O6-C7-S9-O10 -166°; C7-S9-N12-C13 -68°; N12 on C13 axial; C21 on C13 equatorial; C19 on C18 equatorial", "delta_e_ev": 0.097}

Cc1ccc(O[C@H](O)S(=O)(=O)N[C@@]23CCCC[C@@H]2CCC3)nn1:

{"conformer": "1", "shape": "C4-C5-O6-C7 -169°; C5-O6-C7-O8 -152°; O6-C7-O8-H30 -74°; O6-C7-S9-O10 -40°; C7-S9-N12-C13 -108°; N12 on C13 axial; C21 on C13 equatorial; C19 on C18 axial; hydrogen bond O8-H···O11 2.18 Å", "delta_e_ev": 0.000}
{"conformer": "2", "shape": "C4-C5-O6-C7 -173°; C5-O6-C7-O8 -149°; O6-C7-O8-H30 -74°; O6-C7-S9-O10 85°; C7-S9-N12-C13 72°; N12 on C13 axial; C21 on C13 equatorial; C19 on C18 axial; hydrogen bond O8-H···O10 2.16 Å", "delta_e_ev": 0.012}
{"conformer": "3", "shape": "C4-C5-O6-C7 -171°; C5-O6-C7-O8 -151°; O6-C7-O8-H30 -73°; O6-C7-S9-O10 89°; C7-S9-N12-C13 -104°; N12 on C13 axial; C21 on C13 equatorial; C19 on C18 axial; hydrogen bond O8-H···O10 2.20 Å", "delta_e_ev": 0.057}
{"conformer": "4", "shape": "C4-C5-O6-C7 -172°; C5-O6-C7-O8 -132°; O6-C7-O8-H30 -69°; O6-C7-S9-O10 69°; C7-S9-N12-C13 -134°; hydrogen bond O8-H···O10 2.29 Å", "delta_e_ev": 0.147}
{"conformer": "5", "shape": "C4-C5-O6-C7 -171°; C5-O6-C7-O8 -153°; O6-C7-O8-H30 -73°; O6-C7-S9-O10 90°; C7-S9-N12-C13 -115°; hydrogen bond O8-H···O10 2.20 Å", "delta_e_ev": 0.176}

C#CCC(=O)CC1CCC1:

{"conformer": "1", "shape": "C2-C3-C4-O5 -148°; C3-C4-C6-C7 169°; C4-C6-C7-C8 -175°", "delta_e_ev": 0.000}
{"conformer": "2", "shape": "C2-C3-C4-O5 131°; C3-C4-C6-C7 177°; C4-C6-C7-C8 -71°", "delta_e_ev": 0.007}
{"conformer": "3", "shape": "C2-C3-C4-O5 -145°; C3-C4-C6-C7 59°; C4-C6-C7-C8 168°", "delta_e_ev": 0.008}
{"conformer": "4", "shape": "C2-C3-C4-O5 -148°; C3-C4-C6-C7 170°; C4-C6-C7-C8 -172°", "delta_e_ev": 0.034}